**Computed conformers (isolated molecules, atoms numbered as in the SMILES, hydrogens last, machine-learned potential, ±0.4 kJ/mol)**

S[C@H]1CCC[C@H]1C#Cc1ccc2c(c1)[C@@H]1CCCC[C@H]1CC2:

conformer	shape	ΔE (kJ/mol)
1	H23-S1-C2-C3 -163°; C13 on C15 equatorial; C21 on C20 equatorial	0.0
2	H23-S1-C2-C3 50°; C13 on C15 equatorial; C21 on C20 equatorial	6.4
3	H23-S1-C2-C3 -68°; C13 on C15 equatorial; C21 on C20 equatorial	6.9
4	H23-S1-C2-C3 173°; C13 on C15 equatorial; C21 on C20 equatorial	13.5
5	H23-S1-C2-C3 -162°	21.9

S[C@H]1CCC[C@H]1C#Cc1ccc2c(c1)[C@@H]1CCCC[C@@H]1CC2:

conformer	shape	ΔE (kJ/mol)
1	H23-S1-C2-C3 -64°; C13 on C15 equatorial; C21 on C20 axial	0.0
2	H23-S1-C2-C3 -163°; C13 on C15 equatorial; C21 on C20 axial	0.2
3	H23-S1-C2-C3 51°; C13 on C15 equatorial; C21 on C20 axial	6.1
4	H23-S1-C2-C3 170°; C13 on C15 equatorial; C21 on C20 axial	6.7
5	H23-S1-C2-C3 78°; C13 on C15 equatorial; C21 on C20 axial	7.2

S[C@H]1CCC[C@@H]1C#Cc1ccc2c(c1)[C@H]1CCCC[C@@H]1CC2:

conformer	shape	ΔE (kJ/mol)
1	H23-S1-C2-C3 -176°; C13 on C15 equatorial; C21 on C20 equatorial	0.0
2	H23-S1-C2-C3 -52°; C13 on C15 equatorial; C21 on C20 equatorial	6.5
3	H23-S1-C2-C3 -178°	21.8
4	H23-S1-C2-C3 -57°	26.8
5	H23-S1-C2-C3 68°	29.6

S[C@H]1CCC[C@@H]1C#Cc1ccc2c(c1)[C@@H]1CCCC[C@H]1CC2:

conformer	shape	ΔE (kJ/mol)
1	H23-S1-C2-C3 -176°; C13 on C15 equatorial; C21 on C20 equatorial	0.0
2	H23-S1-C2-C3 -176°; C13 on C15 equatorial; C21 on C20 equatorial	3.1
3	H23-S1-C2-C3 -54°; C13 on C15 equatorial; C21 on C20 equatorial	7.9
4	H23-S1-C2-C3 62°; C13 on C15 equatorial; C21 on C20 equatorial	11.2
5	H23-S1-C2-C3 -175°	17.6

S[C@H]1CCC[C@H]2CC[C@@H]21:

conformer	shape	ΔE (kJ/mol)
1	H10-S1-C2-C3 -61°; S1 on C2 equatorial; C7 on C6 equatorial; C8 on C9 equatorial	0.0
2	H10-S1-C2-C3 61°; S1 on C2 equatorial; C7 on C6 equatorial; C8 on C9 equatorial	1.0
3	H10-S1-C2-C3 64°	18.8
4	H10-S1-C2-C3 -63°	20.2

S[C@H]1CCC[C@@H]2CC[C@H]21:

conformer	shape	ΔE (kJ/mol)
1	H10-S1-C2-C3 -55°; S1 on C2 axial; C7 on C6 equatorial; C8 on C9 equatorial	0.0
2	H10-S1-C2-C3 64°; S1 on C2 axial; C7 on C6 equatorial; C8 on C9 equatorial	0.4
3	H10-S1-C2-C3 174°	13.5